Bond dissociation enthalpies of C=CCCC(=N)OCC(=O)O, calculated (gas phase, 298.15 K, machine-learned potential, ±0.5 kcal/mol)

bond	radicals formed	bond dissociation enthalpy (kcal/mol)
C-C	vinyl radical, [CH]=C + [CH2]CC(=N)OCC(=O)O	100.6
C-C	allyl radical, [CH2]C=C + [CH2]C(=N)OCC(=O)O	69.9
C-C	[CH2]CC=C + N=[C]OCC(=O)O	96.7
C-O	C=CCC[C]=N + [O]CC(=O)O	99.3
C-O	C=CCCC(=N)[O] + [CH2]C(=O)O	74.2
C-C	[CH2]OC(=N)CCC=C + O=[C]O	90.2
C-O	C=CCCC(=N)OC[C]=O + hydroxyl radical, [OH]	109.0
C-H	[CH]=CCCC(=N)OCC(=O)O + hydrogen atom, [H]	111.2
C-H	C=[C]CCC(=N)OCC(=O)O + hydrogen atom, [H]	107.9
C-H	C=C[CH]CC(=N)OCC(=O)O + hydrogen atom, [H]	84.9
C-H	C=CC[CH]C(=N)OCC(=O)O + hydrogen atom, [H]	94.4
N-H	C=CCCC(=[N])OCC(=O)O + hydrogen atom, [H]	99.5
C-H	C=CCCC(=N)O[CH]C(=O)O + hydrogen atom, [H]	91.6
O-H	C=CCCC(=N)OCC([O])=O + hydrogen atom, [H]	110.7